**Tautomeric equilibria, computed (gas phase, 298.15 K, machine-learned potential, ±2 kJ/mol)**

| tautomer A | tautomer B | ΔH (A to B) (kJ/mol) | ΔG (A to B) (kJ/mol) |
| --- | --- | --- | --- |
| CC(O)=CC(O)CC(F)(F)F | CC(=O)CC(O)CC(F)(F)F | -42 | -45 |
| C=C(O)CC(O)CC(F)(F)F | CC(=O)CC(O)CC(F)(F)F | -52 | -55 |
| CC(=O)N=c1[nH]cc(C(C)=O)[nH]1 | CC(=O)Nc1nc(C(C)=O)c[nH]1 | -20 | -21 |
| CC(=O)NC1=NC(=C(C)O)C=N1 | CC(=O)Nc1nc(C(C)=O)c[nH]1 | -58 | -62 |
| C=C(O)c1c[nH]c(N=C(C)O)n1 | CC(=O)Nc1nc(C(C)=O)c[nH]1 | -70 | -76 |
| C=C(O)N=c1[nH]cc(C(C)=O)[nH]1 | CC(=O)Nc1nc(C(C)=O)c[nH]1 | -132 | -133 |
| CS(=O)(=O)c1cc(=O)s[nH]1 | CS(=O)(=O)c1cc(O)sn1 | -1 | -1 |
| CS(=O)(=O)C1=NSC(=O)C1 | CS(=O)(=O)c1cc(O)sn1 | 0 | 2 |